Acidities (computed, isolated molecules, 298.15 K, ±0.5 kcal/mol)

C=CCSC=CCC#N:

ion formed: atom; deprotonation enthalpy (kcal/mol)
C=CCSC=C[CH-]C#N: C; 346.4

C=CCSC=CCCO:

C=CCSC=CCC[O-]: O; 368.4

C=CCSC=CCO:

C=CCSC=CC[O-]: O; 369.2